## Computed reaction energies (isolated molecules, 298.15 K, ±2 to 4 kJ/mol)

reaction: type; ΔH (kJ/mol); Gibbs energy of reaction (kJ/mol); log10 K
CSc1ccc2ccc(N(C)C)nc2c1 + chlorine, ClCl ⇌ CSc1ccc2ccc(N(C)CCl)nc2c1 + hydrogen chloride, Cl: chlorination of a saturated carbon; -137; -131; 23.0
CSc1ccc2ccc(N(C)C)nc2c1 + chlorine, ClCl ⇌ CSc1ccc2ccc(N(C)C)nc2c1Cl + hydrogen chloride, Cl: chlorination of the aromatic ring; -108; -106; 18.6
CSc1ccc2ccc(N(C)C)nc2c1 + nitric acid, O[N+](=O)[O-] ⇌ CSc1cc2nc(N(C)C)ccc2cc1[N+](=O)[O-] + water, O: nitration of the aromatic ring with nitric acid; -104; -99; 17.4
CSc1ccc2ccc(N(C)C)nc2c1 + hydrogen peroxide, OO ⇌ CN(C)c1ccc2ccc(S(C)=O)cc2n1 + water, O: oxidation of the sulfur atom with hydrogen peroxide; -209; -203; 35.6
Oc1nc(F)cs1 + nitric acid, O[N+](=O)[O-] ⇌ O=[N+]([O-])c1sc(O)nc1F + water, O: nitration of the aromatic ring with nitric acid; -91; -86; 15.1
Oc1nc(F)cs1 + chlorine, ClCl ⇌ Oc1nc(F)c(Cl)s1 + hydrogen chloride, Cl: chlorination of the aromatic ring; -94; -93; 16.3
C=CCC(=O)NO + hydrogen chloride, Cl ⇌ O=C(CCCCl)NO: addition of hydrogen chloride to the C=C bond; -71; -25; 4.3
C=CCC(=O)NO + hydrogen bromide, Br ⇌ CC(Br)CC(=O)NO: addition of hydrogen bromide to the C=C bond; -86; -40; 6.9
C=CCC(=O)NO + hydrogen, [H][H] ⇌ CCCC(=O)NO: hydrogenation of the C=C bond; -131; -94; 16.5
C=CCC(=O)NO + 1,3-butadiene, C=CC=C ⇌ O=C(CC1CC=CCC1)NO: Diels-Alder reaction with 1,3-butadiene; -171; -108; 19.0
O=C(Cc1ccc(Cl)cc1)NCOC(F)(F)F + methane, C ⇌ CC(=O)NCOC(F)(F)F + Cc1ccc(Cl)cc1: exchange of groups with methane; 12; -7; 1.2
O=C(Cc1ccc(Cl)cc1)NCOC(F)(F)F + chlorine, ClCl ⇌ O=C(Cc1ccc(Cl)cc1Cl)NCOC(F)(F)F + hydrogen chloride, Cl: chlorination of the aromatic ring; -122; -117; 20.4
O=C(Cc1ccc(Cl)cc1)NCOC(F)(F)F + nitric acid, O[N+](=O)[O-] ⇌ O=C(Cc1ccc(Cl)cc1[N+](=O)[O-])NCOC(F)(F)F + water, O: nitration of the aromatic ring with nitric acid; -114; -103; 18.1
O=C(Cc1ccc(Cl)cc1)NCOC(F)(F)F + nitric acid, O[N+](=O)[O-] ⇌ O=C(Cc1ccc(Cl)c([N+](=O)[O-])c1)NCOC(F)(F)F + water, O: nitration of the aromatic ring with nitric acid; -92; -85; 14.8